Effects of one substituent (calculated, isolated molecules, 298.15 K, machine-learned potential, ±0.6 kcal/mol)

Bond dissociation enthalpy

substituent: molecule | product | bond dissociation enthalpy (kcal/mol)
- H: C=CCCCO | C=CCC[CH]O + [H] | 94.5
- methyl: C=CCC(C)CO | C=CCC(C)[CH]O + [H] | 94.7
- trifluoromethoxy: C=CCC(CO)OC(F)(F)F | C=CCC([CH]O)OC(F)(F)F + [H] | 95.7
- 2-thienyl: C=CCC(CO)c1cccs1 | C=CCC([CH]O)c1cccs1 + [H] | 95.7
- hydroxymethyl: C=CCC(CO)CO | C=CCC([CH]O)CO + [H] | 96.0

Deprotonation enthalpy

substituent: molecule | product | deprotonation enthalpy (kcal/mol)
- methoxycarbonyl: COC(=O)c1cccc(NC(=O)CC(C)C)c1 | COC(=O)c1cccc([N-]C(=O)CC(C)C)c1 | 343.4
- fluoro: CC(C)CC(=O)Nc1cccc(F)c1 | CC(C)CC(=O)[N-]c1cccc(F)c1 | 343.4
- hydroxymethyl: CC(C)CC(=O)Nc1cccc(CO)c1 | CC(C)CC(=O)[N-]c1cccc(CO)c1 | 344.2
- methyl: Cc1cccc(NC(=O)CC(C)C)c1 | Cc1cccc([N-]C(=O)CC(C)C)c1 | 348.1
- dimethylamino: CC(C)CC(=O)Nc1cccc(N(C)C)c1 | CC(C)CC(=O)[N-]c1cccc(N(C)C)c1 | 349.1

Hydrogenation of the C=N bond with [H][H]

substituent: molecule | product | reaction enthalpy (kcal/mol)
- H: C=CCC=N | C=CCCN | -23.1
- trimethylsilyl: C=CCC(=N)[Si](C)(C)C | C=CCC(N)[Si](C)(C)C | -22.2
- benzyl: C=CCC(=N)Cc1ccccc1 | C=CCC(N)Cc1ccccc1 | -21.7
- 4-methylphenyl: C=CCC(=N)c1ccc(C)cc1 | C=CCC(N)c1ccc(C)cc1 | -20.0
- methoxy: C=CCC(=N)OC | C=CCC(N)OC | -12.8